## Geometry, calculated (isolated molecules, Å, at the energy minimum)

44
C17H23N3O
C -2.0379 0.0087 1.6152
C 0.6720 -1.4984 -0.5305
H 2.1399 -0.5048 -3.2891
H -1.9335 0.8138 -4.7185
H 1.9582 1.0751 2.1810
H 1.5376 -2.0974 -2.8492
C -0.0034 -0.7072 -3.4735
C -0.2932 2.7253 -1.9003
C 0.4415 -0.3765 1.6282
H 1.1582 1.1474 -0.2744
H -2.1866 0.0354 3.7605
C -2.1846 -0.7085 2.9578
H -1.0789 -2.5196 2.4830
C 0.1568 1.4277 -2.1420
H 0.2439 -0.0983 3.7355
H -2.8156 0.7673 1.5133
H 2.9882 -0.4573 3.6120
C -1.8128 2.6279 -3.5836
N 0.3020 -1.4758 0.6862
C 2.4883 -0.9620 2.7813
H -0.7703 -1.3956 -3.1081
H -3.1477 -1.2179 3.0000
C 1.2655 0.8356 -1.3040
N -1.2546 3.3322 -2.5931
N 1.3058 -0.6133 -1.3975
H -0.6298 1.1466 0.4613
C 1.9117 0.0629 1.7764
H 2.4665 0.0368 0.8427
C 1.3220 -1.0322 -2.7945
C -0.4341 0.7049 -3.1758
C -1.0487 -1.7051 3.2057
H 0.5219 -2.4532 -1.0356
H -0.5316 1.4541 2.1904
H 2.2292 1.2198 -1.6523
H -2.5920 3.1292 -4.1427
H 3.1922 -1.6480 2.3149
C -1.4425 1.3312 -3.9048
H 0.1488 3.3026 -1.0946
H -2.1821 -0.7106 0.8070
H -1.1148 -2.1269 4.2088
C -0.6648 0.6693 1.4395
O 1.3962 -1.7346 3.2749
C 0.2449 -0.9564 3.0409
H 0.0684 -0.8540 -4.5526

Structure: C(=N/[C@@]12CCCC[C@H]1OCC2)/N1CCc2ccncc2C1

44
C17H23N3O
H 0.7278 4.5512 -2.1680
O 0.1658 -2.7410 -0.7182
H -0.7363 3.9186 0.3705
N -0.5482 1.8730 0.6573
H 2.9360 -1.8711 -0.2859
C -1.7561 1.9519 -3.3425
C -2.1272 1.0331 -1.0148
H 0.8586 -3.7704 3.1268
N 0.0769 -0.3614 0.7612
H 2.3290 -0.2725 -0.7306
H 1.3360 -1.6535 4.2568
H -1.3041 -2.2991 1.5316
H 1.3951 -3.4486 0.7767
C 1.8624 -1.2835 2.1944
C 1.1767 -1.3296 0.8353
C -1.9303 1.4695 0.4330
H -1.6828 0.0434 -1.1427
H 2.3028 -0.3002 2.3742
C -0.5047 -3.0320 1.6337
C 1.0987 -1.9400 -1.4581
H -2.4568 1.2266 -3.7348
C -0.5658 2.9561 -1.5421
H 1.6437 -2.5712 -2.1608
H 0.0963 -0.8264 3.3288
H 1.4190 1.2405 0.6220
C 0.8404 -1.6238 3.2855
C -0.2057 3.0757 -0.0784
C 0.1321 -2.9579 3.0276
H 2.6778 -2.0124 2.2066
H -2.1716 0.6586 1.1144
H -3.1902 0.9431 -1.2434
C 2.0334 -1.2763 -0.4317
C -1.1294 2.8432 -4.1989
H 0.8615 3.2698 0.0337
N -0.2504 3.7665 -3.7929
C 0.3912 0.8666 0.6703
H -2.5586 2.3307 0.6663
H -1.3361 2.8189 -5.2609
H -0.6265 -3.1228 3.7934
C 0.0091 3.8034 -2.4876
C 0.5795 -2.7212 0.6365
C -1.4808 1.9965 -1.9767
H 0.5309 -1.1981 -2.0208
H -0.9192 -4.0240 1.4529

Structure: C(=N\[C@@]12CCCC[C@H]1OCC2)/N1CCc2ccncc2C1

23
C7H13NOSi
C 0.8398 0.6987 1.6553
H -0.8000 2.7448 1.2749
H 0.0944 1.8764 3.4406
C 0.1294 1.2894 -0.7736
O -2.0463 -0.4356 -1.8404
H -2.1274 1.5894 1.5091
H -0.7736 -0.2029 0.4710
H 1.8811 -1.4626 -0.5520
C -0.2172 1.1691 2.6765
C -0.0483 -1.5634 -2.5261
N -0.1082 0.7939 -1.9209
H -0.7222 -2.2902 -2.9771
C -0.2552 0.7510 0.5590
Si 0.8988 -2.3998 -1.1310
H 1.3353 -0.2554 1.8179
H 1.6063 -3.5739 -1.6726
H -0.7097 0.3232 3.1524
H -0.0311 -2.8308 -0.0697
C -0.8548 -0.3925 -2.0469
H 1.5931 1.4682 1.4823
C -1.0475 1.7053 1.4918
H 0.6812 -1.2317 -3.2655
H 0.6822 2.2296 -0.7550

Structure: O=C(C[SiH3])/N=C\C1CCC1

39
C13H21F2N2P
H 1.6716 1.5539 -2.1161
C -0.7921 -2.2596 -1.9064
H 0.1258 2.0587 1.6725
H -2.1287 0.0891 -1.4420
C 0.8386 2.2040 -2.3816
N 1.2343 0.1540 4.1985
C 1.3614 -0.4920 2.1027
C -0.0702 -1.0177 0.0959
H 1.4889 0.4643 0.2127
F 1.8127 2.7564 2.4591
H -1.5366 -3.9560 -0.7237
C -0.2189 -0.9001 -1.4447
H 2.0663 -1.1901 0.2186
H 1.1765 3.2346 -2.2790
H -1.5135 -2.1466 -2.7157
C 0.7018 1.9760 2.5925
H -1.5703 4.0032 -1.9870
H -1.2275 0.2962 -2.9429
H 0.7656 -0.7447 -1.8949
C -0.3748 -2.4834 0.4243
C -1.1278 0.2609 -1.8528
H 1.0787 0.6819 5.0377
P -0.5787 1.9162 -1.2496
H 1.9681 -2.5408 2.7849
N 1.6006 -1.1309 4.2752
C -1.8392 2.9524 -2.0880
F -0.0198 2.5110 3.6192
C 1.6826 -1.5263 3.0076
H -0.7291 -2.6214 1.4448
H 0.0134 -2.8982 -2.2734
H 0.5648 2.0217 -3.4226
C 1.2855 -0.5326 0.6100
C -1.3876 -2.8803 -0.6432
H -0.8449 -0.3977 0.5600
H 0.5338 -3.0825 0.3036
C 1.0748 0.5787 2.9241
H -2.3562 -2.4269 -0.4187
H -1.9215 2.7077 -3.1483
H -2.8086 2.8070 -1.6131

Structure: CP(C)C[C@@H]1CCC[C@H]1Cc1cn[nH]c1C(F)F

21
C7H11ClO2
H 1.8640 -0.7060 -2.0993
H 1.3043 0.6713 -3.0604
H -0.7421 -1.4738 -0.7635
O 2.1014 -0.9162 0.4200
C 0.9932 -0.1355 -2.4048
H 0.8576 1.1183 -0.7025
C -0.5868 0.9618 1.6715
Cl -0.0175 -1.2283 -3.4062
H -0.6028 2.9455 2.3837
H -0.6615 0.9285 -1.5696
C 0.2215 0.3948 -1.2151
H 0.3030 0.7027 2.2372
C 0.9650 -1.3145 0.4511
H 1.4133 -2.7496 1.5581
H -1.9536 2.4946 1.2058
O 0.6067 -2.4123 1.1483
C -1.1901 -0.1205 0.8314
C -1.0704 2.1996 1.7576
H -1.5109 -0.9463 1.4682
H -2.0736 0.2627 0.3191
C -0.2208 -0.6767 -0.2306

Structure: C=CC[C@@H](CCCl)C(=O)O